**Enthalpies of isomers (computed, isolated molecules, 298.15 K, machine-learned potential, ±0.3 kcal/mol)**

C15H21N3O2:

isomer: relative enthalpy (kcal/mol)
O=C(N[C@@H]1NCCCN1[C@@H](O)C1CC1)c1ccccc1: 0.0
O=C(N[C@@H]1NCCCN1[C@H](O)C1CC1)c1ccccc1: 1.4

C11H19N:

C1CC[C@@]23CCN[C@@H]2CC[C@H]3C1: 0.0
C1CC[C@@]23CCN[C@@H]2CC[C@@H]3C1: 1.6
C1CC[C@@]23CCN[C@H]2CC[C@H]3C1: 15.5
C1CC[C@@]23CCN[C@H]2CC[C@@H]3C1: 36.0